**Deprotonation enthalpies (computed, gas phase, 298.15 K, ±0.5 kcal/mol)**

O=CCCCCF:

ion formed	atom	deprotonation enthalpy (kcal/mol)
O=C[CH-]CCCF	C	357.7

O=CCCCCc1ccccc1:

ion formed	atom	deprotonation enthalpy (kcal/mol)
O=C[CH-]CCCc1ccccc1	C	361.6